Computed interaction energies (isolated molecules, molecules kept rigid in the shapes that they have in contact, zero with the same shapes far apart, from a machine-learned potential, ±0.1 kcal/mol):

hydrogen fluoride (F) and methylphosphine (CP), H···P

| distance (Å) | energy (kcal/mol) |
| --- | --- |
| 1.90 | -2.9 |
| 2.10 | -6.0 |
| 2.30 | -6.7 |
| 2.50 | -6.3 |
| 2.70 | -5.5 |
| 3.00 | -4.2 |
| 3.30 | -3.2 |
| 3.80 | -1.9 |
| 4.30 | -1.2 |
| 5.30 | -0.6 |
| 6.30 | -0.3 |
| 8.30 | -0.1 |

O/N=C/F and methyl formate (COC=O), H···O

| distance (Å) | energy (kcal/mol) |
| --- | --- |
| 1.42 | -1.8 |
| 1.62 | -7.9 |
| 1.82 | -9.2 |
| 2.02 | -8.5 |
| 2.22 | -7.3 |
| 2.52 | -5.4 |
| 2.82 | -3.9 |
| 3.32 | -2.3 |
| 3.82 | -1.4 |
| 4.82 | -0.6 |
| 5.82 | -0.3 |
| 7.82 | -0.1 |

ethane (CC) and acetamide (CC(N)=O), C···C

| distance (Å) | energy (kcal/mol) |
| --- | --- |
| 3.11 | -0.8 |
| 3.31 | -1.9 |
| 3.51 | -2.2 |
| 3.71 | -2.0 |
| 3.91 | -1.7 |
| 4.21 | -1.3 |
| 4.51 | -0.9 |
| 5.01 | -0.5 |
| 5.51 | -0.3 |
| 6.51 | -0.1 |
| 7.51 | -0.1 |
| 9.51 | 0.0 |